Calculated bond dissociation enthalpies of C#CC(C(N)=O)n1nc(C#N)c(C(COC(F)(F)F)NC)n1 (gas phase, 298.15 K, ±0.03 eV)

{"bond": "C-C", "radicals_formed": "[C]#C + CNC(COC(F)(F)F)c1nn([CH]C(N)=O)nc1C#N", "bond_dissociation_enthalpy_ev": 4.802}
{"bond": "C-C", "radicals_formed": "C#C[CH]n1nc(C#N)c(C(COC(F)(F)F)NC)n1 + N[C]=O", "bond_dissociation_enthalpy_ev": 2.983}
{"bond": "C-N", "radicals_formed": "C#CC([C]=O)n1nc(C#N)c(C(COC(F)(F)F)NC)n1 + [NH2]", "bond_dissociation_enthalpy_ev": 4.450}
{"bond": "C-N", "radicals_formed": "C#C[CH]C(N)=O + CNC(COC(F)(F)F)C1=N[N]N=C1C#N", "bond_dissociation_enthalpy_ev": 3.454}
{"bond": "C-C", "radicals_formed": "C#CC(C(N)=O)n1n[c]c(C(COC(F)(F)F)NC)n1 + [C]#N", "bond_dissociation_enthalpy_ev": 5.978}
{"bond": "C-C", "radicals_formed": "C#CC(C(N)=O)n1n[c]c(C#N)n1 + CN[CH]COC(F)(F)F", "bond_dissociation_enthalpy_ev": 4.558}
{"bond": "C-C", "radicals_formed": "C#CC(C(N)=O)n1nc(C#N)c([CH]NC)n1 + [CH2]OC(F)(F)F", "bond_dissociation_enthalpy_ev": 3.104}
{"bond": "C-O", "radicals_formed": "C#CC(C(N)=O)n1nc(C#N)c(C([CH2])NC)n1 + [O]C(F)(F)F", "bond_dissociation_enthalpy_ev": 4.331}
{"bond": "C-O", "radicals_formed": "C#CC(C(N)=O)n1nc(C#N)c(C(C[O])NC)n1 + F[C](F)F", "bond_dissociation_enthalpy_ev": 4.544}
{"bond": "C-F", "radicals_formed": "C#CC(C(N)=O)n1nc(C#N)c(C(CO[C](F)F)NC)n1 + [F]", "bond_dissociation_enthalpy_ev": 5.656}
{"bond": "C-N", "radicals_formed": "C#CC(C(N)=O)n1nc(C#N)c([CH]COC(F)(F)F)n1 + C[NH]", "bond_dissociation_enthalpy_ev": 3.335}
{"bond": "C-N", "radicals_formed": "C#CC(C(N)=O)n1nc(C#N)c(C([NH])COC(F)(F)F)n1 + [CH3]", "bond_dissociation_enthalpy_ev": 3.710}
{"bond": "C-H", "radicals_formed": "[C]#CC(C(N)=O)n1nc(C#N)c(C(COC(F)(F)F)NC)n1 + [H]", "bond_dissociation_enthalpy_ev": 5.821}
{"bond": "C-H", "radicals_formed": "C#C[C](C(N)=O)n1nc(C#N)c(C(COC(F)(F)F)NC)n1 + [H]", "bond_dissociation_enthalpy_ev": 3.614}
{"bond": "N-H", "radicals_formed": "C#CC(C([NH])=O)n1nc(C#N)c(C(COC(F)(F)F)NC)n1 + [H]", "bond_dissociation_enthalpy_ev": 4.978}
{"bond": "C-H", "radicals_formed": "C#CC(C(N)=O)n1nc(C#N)c([C](COC(F)(F)F)NC)n1 + [H]", "bond_dissociation_enthalpy_ev": 3.690}
{"bond": "C-H", "radicals_formed": "C#CC(C(N)=O)n1nc(C#N)c(C([CH]OC(F)(F)F)NC)n1 + [H]", "bond_dissociation_enthalpy_ev": 4.384}
{"bond": "N-H", "radicals_formed": "C#CC(C(N)=O)n1nc(C#N)c(C(COC(F)(F)F)[N]C)n1 + [H]", "bond_dissociation_enthalpy_ev": 4.249}
{"bond": "C-H", "radicals_formed": "C#CC(C(N)=O)n1nc(C#N)c(C(COC(F)(F)F)N[CH2])n1 + [H]", "bond_dissociation_enthalpy_ev": 4.084}